Binding of pairs of molecules (computed, isolated molecules, best geometry found, against the relaxed molecules far apart, machine-learned potential, ±0.4 kJ/mol)

pair,energy gained on contact (kJ/mol)
FCF with c1ccncc1,17
Nc1ccon1 with C,7
N/N=C/CCl with O,27
[C-]#[N+]CC(C)C with CC(C)=O,28
COC1C=C1 with CCl,17
Cl[C@@H]1C[C@@H]1Cl with c1ccsc1,18
F/C=C/CS with Nc1ccccc1,17
[SH-] with CN(C)C,30
C=C/C=C/[SiH3] with Clc1ccccc1,19
CCCC(=O)F with ClC(Cl)Cl,16
CCCCF with CCO,22
N=C(N)CO with C1CO1,31